# Geometry and vibrations, calculated (gas phase, Å, at the energy minimum)

## O=C(O[C@H]1C[C@H]2CCCN[C@H]2S1)c1cccs1, C12H15NO2S2

32
O=C(O[C@H]1C[C@H]2CCCN[C@H]2S1)c1cccs1
C -0.752 -2.648 2.037
H -2.376 -2.120 3.350
H 0.498 1.741 -6.534
C 1.169 1.479 -1.901
C -0.900 -0.549 3.383
H 0.690 -2.599 0.568
H -0.206 -3.172 2.838
S 2.119 -0.159 0.694
H -0.624 1.901 1.763
C -1.696 -1.629 2.654
H 1.397 2.103 0.516
C 0.886 1.151 0.406
C 0.217 0.041 2.521
C -0.263 0.944 1.388
H -0.447 -0.992 4.274
C 1.039 -1.050 1.835
C -0.977 1.035 -5.120
C 1.109 1.731 -4.410
H -1.560 0.249 3.730
H 2.117 2.110 -4.468
S -1.075 0.811 -3.432
H 0.898 0.608 3.159
O 2.302 1.849 -1.717
C 0.240 1.531 -5.508
O 0.331 1.103 -0.916
H -1.070 0.460 0.842
H -1.307 -3.394 1.470
N 0.148 -1.951 1.123
H 1.683 -1.568 2.559
H -2.300 -1.191 1.858
C 0.528 1.385 -3.217
H -1.819 0.790 -5.745

Frequencies (harmonic, cm-1): 19, 33, 48, 77, 92, 146, 182, 186, 221, 260, 287, 316, 352, 363, 390, 413, 469, 480, 499, 543, 561, 573, 644, 655, 719, 728, 764, 771, 780, 803, 836, 849, 875, 878, 882, 888, 926, 934, 944, 984, 1009, 1048, 1056, 1066, 1082, 1092, 1098, 1118, 1145, 1160, 1194, 1209, 1236, 1254, 1256, 1286, 1295, 1299, 1315, 1328, 1360, 1372, 1376, 1386, 1396, 1401, 1409, 1460, 1474, 1484, 1489, 1495, 1509, 1571, 1772, 2934, 2970, 3024, 3046, 3053, 3070, 3072, 3091, 3096, 3113, 3132, 3222, 3236, 3251, 3543
Zero-point energy: 162.6 kcal/mol
Entropy at 298.15 K (vibrations below 60 cm^-1 counted as 60): 517.3 J/(mol K)
Rotational constants (GHz): 0.827, 0.207, 0.185

## O=C(O[C@H]1C[C@H]2CCCN[C@@H]2S1)c1cccs1, C12H15NO2S2

32
O=C(O[C@H]1C[C@H]2CCCN[C@@H]2S1)c1cccs1
S -4.078 -0.907 0.014
C 3.121 2.751 0.423
C 0.239 -1.168 -0.237
C -1.674 -2.189 0.659
C -3.916 -3.022 1.455
H 2.306 3.486 0.513
S 1.050 -0.605 1.296
H -6.468 -1.118 0.404
N 2.790 1.493 1.102
H 4.267 1.852 -1.143
H -3.494 -3.857 1.990
C -5.292 -2.705 1.375
H -6.076 -3.275 1.848
H 0.578 -2.180 -0.435
C 1.584 0.946 0.517
H 0.686 -0.691 -2.305
H 0.749 1.664 0.559
H 2.428 1.564 -2.763
H 1.339 2.498 -1.743
C 2.195 1.816 -1.727
O -0.984 -3.017 1.199
C -3.136 -2.132 0.762
C 0.577 -0.176 -1.351
C 1.830 0.571 -0.934
C 3.389 2.495 -1.055
C -5.521 -1.582 0.625
O -1.191 -1.198 -0.117
H 3.619 3.440 -1.548
H 4.004 3.172 0.901
H -0.258 0.523 -1.439
H 2.651 1.668 2.089
H 2.683 -0.114 -0.933

Frequencies (harmonic, cm-1): 20, 34, 47, 76, 89, 138, 180, 191, 216, 236, 288, 337, 352, 365, 410, 420, 454, 469, 490, 506, 536, 573, 590, 653, 717, 728, 764, 771, 793, 816, 833, 849, 875, 878, 880, 894, 935, 935, 983, 989, 1018, 1046, 1060, 1087, 1096, 1110, 1122, 1129, 1142, 1157, 1183, 1202, 1247, 1255, 1262, 1285, 1294, 1297, 1315, 1333, 1349, 1368, 1377, 1381, 1400, 1405, 1420, 1460, 1478, 1486, 1493, 1498, 1509, 1571, 1775, 2928, 2944, 3017, 3036, 3043, 3052, 3077, 3092, 3096, 3106, 3124, 3222, 3236, 3251, 3520
Zero-point energy: 162.5 kcal/mol
Entropy at 298.15 K (vibrations below 60 cm^-1 counted as 60): 519.6 J/(mol K)
Rotational constants (GHz): 1.069, 0.170, 0.161

## O=C(O[C@H]1C[C@@H]2CCCN[C@H]2S1)c1cccs1, C12H15NO2S2

32
O=C(O[C@H]1C[C@@H]2CCCN[C@H]2S1)c1cccs1
H 1.643 -1.135 -2.813
O -1.570 1.945 2.593
C 1.373 -0.752 -0.098
H 3.319 0.608 -3.120
C 0.268 0.223 1.813
O -1.086 0.139 1.335
H -3.102 -0.684 -0.128
H 0.309 -1.896 1.439
H 4.161 0.111 -1.646
C -1.906 1.101 1.799
H 1.698 -2.721 -0.938
H 3.099 0.394 0.445
H -6.602 1.773 0.610
C 0.973 -1.038 1.337
C 2.559 -1.200 -2.222
H 2.690 2.019 -1.348
H -5.642 -0.269 -0.733
H 3.142 -1.960 -0.280
C -3.718 0.094 0.294
C -5.599 1.383 0.662
C -5.077 0.320 -0.028
H 3.247 -1.859 -2.751
N 2.286 1.091 -1.378
H 1.858 -1.205 1.955
C 2.222 -1.769 -0.841
C 2.123 0.567 -0.036
C 3.173 0.192 -2.125
S -4.456 2.111 1.696
C -3.248 0.992 1.219
S 1.152 1.633 1.076
H 0.244 0.352 2.890
H 0.465 -0.562 -0.678

Frequencies (harmonic, cm-1): 26, 32, 54, 82, 98, 130, 176, 190, 233, 264, 280, 330, 352, 375, 407, 426, 454, 468, 481, 498, 557, 574, 608, 672, 730, 744, 770, 772, 792, 812, 826, 855, 869, 874, 881, 882, 910, 930, 970, 988, 1014, 1026, 1057, 1087, 1097, 1109, 1121, 1129, 1139, 1151, 1188, 1205, 1241, 1257, 1262, 1268, 1306, 1312, 1323, 1335, 1354, 1367, 1375, 1380, 1392, 1408, 1421, 1461, 1475, 1483, 1488, 1497, 1509, 1564, 1768, 2928, 2943, 3018, 3038, 3042, 3051, 3077, 3091, 3095, 3110, 3132, 3221, 3237, 3252, 3522
Zero-point energy: 162.5 kcal/mol
Entropy at 298.15 K (vibrations below 60 cm^-1 counted as 60): 517.5 J/(mol K)
Rotational constants (GHz): 0.849, 0.189, 0.175

## C=C(CO/C=C/C)C1CCC1, C10H16O

27
C=C(CO/C=C/C)C1CCC1
C 0.207 -1.410 0.105
H 1.005 -2.243 3.174
C 0.085 1.878 -2.633
C 0.274 -2.703 -0.215
H 0.272 2.839 -4.545
H 0.003 -0.105 4.018
H 0.241 -3.027 -1.246
C 0.103 -1.853 2.707
H -1.522 -1.009 4.042
C 0.262 -0.899 1.506
C -0.669 -0.727 3.430
O 1.037 0.614 -0.803
H -0.955 0.114 -0.846
H -1.880 -0.470 1.627
C 0.136 3.101 -3.496
H 1.765 2.372 -1.449
H -0.920 0.991 1.963
H 0.959 3.752 -3.203
C 0.969 1.668 -1.655
H -0.788 3.675 -3.423
C 0.023 -0.370 -0.956
H -0.562 -2.680 2.459
H 0.361 -3.468 0.544
H 0.079 -0.814 -1.953
C -0.948 -0.093 2.050
H -0.700 1.161 -2.830
H 1.162 -0.294 1.629

Frequencies (harmonic, cm-1): 36, 53, 76, 121, 146, 162, 195, 218, 234, 314, 327, 335, 427, 486, 577, 602, 689, 718, 767, 795, 799, 908, 925, 937, 939, 941, 959, 964, 991, 1022, 1025, 1063, 1066, 1084, 1136, 1140, 1200, 1230, 1245, 1253, 1261, 1264, 1271, 1285, 1296, 1324, 1364, 1384, 1416, 1425, 1460, 1484, 1490, 1491, 1508, 1511, 1518, 1704, 1713, 2993, 3031, 3051, 3053, 3057, 3064, 3069, 3091, 3114, 3116, 3121, 3135, 3147, 3187, 3190, 3236
Zero-point energy: 150.0 kcal/mol
Entropy at 298.15 K (vibrations below 60 cm^-1 counted as 60): 454.6 J/(mol K)
Rotational constants (GHz): 2.306, 0.485, 0.431